**Geometry, computed (gas phase, Å, at the energy minimum)**

35
C13H22
H 1.44 4.17 1.27
H 2.21 2.67 -0.34
H -1.25 0.26 2.02
H -0.72 3.34 1.85
H 0.93 -1.69 -2.67
H -0.51 0.05 -1.67
H 1.70 0.73 -1.52
C -0.77 -0.86 0.24
H 3.21 1.99 0.93
H -0.67 -3.60 -2.62
C 1.40 0.11 -0.67
H -2.59 -1.87 0.82
H -1.14 -3.62 -0.19
H -1.53 -2.08 -2.79
C 0.35 -1.90 -1.77
H -0.34 2.08 -0.20
H -2.12 0.78 0.60
H 2.01 3.20 2.60
C 1.48 3.16 1.65
C 1.29 0.97 0.58
H -2.64 -3.48 -1.08
H -0.16 -1.47 0.92
C -0.11 1.55 0.73
C 0.06 2.58 1.85
H 0.99 -2.53 -1.14
C -1.14 0.45 0.95
H 1.48 0.36 1.47
C -1.72 -2.96 -0.84
C -0.92 -2.67 -2.10
C 0.08 -0.61 -1.01
C 2.18 2.21 0.65
H -0.00 2.06 2.81
H 2.19 -0.64 -0.54
H -2.67 -1.04 -0.73
C -2.02 -1.66 -0.10
SMILES: C1CC[C@@H]2C[C@H]3CCC[C@@H]3C[C@H]2C1

35
C13H22
H -2.95 2.19 -0.74
H -1.46 3.52 0.56
H 1.91 -2.58 -0.69
C -0.73 -2.08 0.06
H -1.77 -2.40 0.18
H -1.98 2.42 -2.19
C -0.50 -0.81 0.87
C -1.06 3.28 -0.42
H 1.29 -0.55 -1.33
C -1.46 0.32 0.49
H 0.02 -3.45 1.54
H -1.36 1.12 1.23
H 2.35 -3.52 0.72
H -0.69 -1.07 1.92
C 0.22 -3.19 0.49
C -1.93 2.21 -1.12
C 1.92 -1.46 1.16
H 0.05 -4.09 -0.10
H -2.49 -0.03 0.54
C 1.68 -2.74 0.37
H 0.46 1.52 -2.11
H -1.46 0.16 -1.66
C 0.28 1.31 -1.05
C 1.28 0.25 -0.59
H -0.58 -1.88 -1.01
C 0.96 -0.33 0.79
H 2.29 0.67 -0.58
H 1.13 3.30 -0.70
C -1.18 0.89 -0.90
H 1.08 0.47 1.52
H 0.60 2.48 0.75
H 1.79 -1.69 2.23
H -1.04 4.21 -0.99
H 2.95 -1.12 1.03
C 0.35 2.65 -0.29
SMILES: C1CC[C@H]2C[C@@H]3CCC[C@@H]3C[C@H]2C1

31
C12H16FNO
C -1.91 -1.26 0.63
C -0.61 -1.63 0.30
H 3.08 0.25 -1.22
C -1.19 -1.45 -2.05
C -0.81 2.10 -0.53
H -0.91 -1.52 -3.09
C -0.26 -1.71 -1.05
H 1.66 -0.87 2.79
H -0.30 2.70 -1.27
C -2.85 -0.99 -0.36
H 3.89 1.16 0.06
C 0.01 1.96 0.74
H 0.26 2.95 1.11
H -1.06 1.12 -0.95
C 3.24 1.24 -0.82
H 0.15 -0.03 2.43
H -3.22 -0.89 -2.48
C 0.97 -0.60 1.98
H -0.60 1.46 1.49
C -2.49 -1.09 -1.71
H -3.86 -0.71 -0.09
C 1.28 1.20 0.48
H -2.20 -1.20 1.67
H 3.68 1.90 -1.56
O 2.00 1.84 -0.47
N 1.72 0.13 0.99
H -0.05 -2.48 2.18
H 0.75 -1.98 -1.32
H 1.23 -2.47 0.97
F -2.01 2.74 -0.21
C 0.41 -1.89 1.38
SMILES: CO/C(CCF)=N/CCc1ccccc1

33
C13H15FO4
H -4.40 1.94 1.73
C 3.08 1.29 1.86
H -0.09 0.29 1.30
C -2.87 0.86 -0.10
H 2.45 -2.03 -2.21
C 1.70 1.33 1.86
H -0.01 -2.15 0.66
H 0.05 -2.62 -1.73
C 1.67 -0.82 0.74
H 3.59 -1.67 0.35
H -3.64 -0.20 -1.77
H 4.86 0.22 1.35
H -2.29 0.87 -2.14
C 0.90 -1.95 0.11
H -3.08 3.06 1.32
H -4.73 3.36 0.69
C 0.52 -1.71 -1.35
C 1.00 0.27 1.30
H 2.08 -0.33 -1.91
O -2.11 -2.14 -1.03
C 3.06 -0.83 0.77
C -4.00 2.60 0.96
C -2.68 0.15 -1.42
H 1.51 -2.85 0.13
C 3.78 0.22 1.33
H 1.19 2.18 2.30
F 3.77 2.31 2.40
O -3.74 1.87 -0.24
H 1.32 -1.17 -3.27
C -1.75 -1.02 -1.27
C 1.66 -1.28 -2.24
O -2.33 0.58 0.93
O -0.47 -0.65 -1.45
SMILES: COC(=O)CC(=O)O[C@@H](C)Cc1ccc(F)cc1

31
C9H18N2O2
H 1.20 1.09 2.39
C -0.69 2.00 1.87
H -1.62 -0.40 0.89
H -1.29 1.48 -1.34
C -0.09 -1.87 -1.75
C -1.47 2.41 0.63
H 1.66 -2.82 -2.58
C -1.72 1.24 -0.37
N 1.68 -1.93 0.98
C 0.69 -2.45 -2.90
C 0.78 1.69 1.58
C 0.19 -0.27 0.02
H -0.24 -2.63 -0.97
O 0.67 -0.78 -1.22
H -1.07 -1.53 -2.06
C 0.50 -1.29 1.14
H 2.08 0.72 0.15
H -2.79 1.13 -0.53
H -2.44 2.82 0.94
C 1.03 0.99 0.25
H 0.14 -3.27 -3.36
H -0.74 2.80 2.61
H 0.86 -1.68 -3.66
H -0.95 3.22 0.12
H -1.16 1.13 2.33
H 0.80 1.66 -0.58
O -0.23 -1.46 2.10
H 2.15 -1.87 0.10
N -1.23 -0.07 0.02
H 1.93 -2.64 1.64
H 1.35 2.62 1.56
SMILES: CCO[C@@]1(C(N)=O)CCCCCN1

50
C16H26N4O3S
C -3.09 -0.16 3.52
H -2.17 1.03 -1.63
H -0.05 -0.78 2.12
C -1.55 -0.01 0.82
N 2.61 -0.71 -2.89
N 0.58 -0.46 -0.34
O 2.94 -1.01 0.00
H 0.33 1.64 2.08
H 0.49 -1.31 -0.88
H -1.78 -1.96 -1.78
N 3.93 1.01 -1.95
H -3.27 -1.06 -1.60
H -2.35 -3.52 5.09
C -0.60 0.41 -0.31
C -0.45 1.24 2.72
C -2.24 -1.12 -1.26
H 4.86 1.38 -3.84
H 2.68 3.22 -3.93
C -1.48 0.19 -1.55
O 1.29 -1.28 -2.99
H -0.04 1.15 3.73
H -1.50 -2.15 0.53
H -2.34 0.75 0.86
H 3.14 -1.41 -2.38
C -2.16 -1.31 0.28
H 1.20 -1.41 -3.94
H 4.70 2.78 -2.78
S 2.10 0.10 -0.34
H 4.62 0.32 -1.74
H -3.13 -1.53 0.72
H -0.25 1.43 -0.20
C -1.89 -0.76 3.17
H 1.61 2.37 -1.93
H 0.89 1.28 -3.14
C -2.55 -2.56 4.63
H 2.71 1.62 -4.67
H -1.28 1.94 2.76
C -0.92 -0.12 2.21
O 2.09 1.31 0.43
C 4.21 1.87 -3.11
C 2.60 0.49 -2.05
H -0.89 0.15 -2.47
C -1.62 -2.00 3.76
H -3.37 0.81 3.11
N -3.70 -1.98 4.96
H -4.89 -0.33 4.68
C 1.82 1.62 -2.70
C -3.95 -0.79 4.40
C 2.83 2.16 -3.73
H -0.70 -2.52 3.53
SMILES: C[C@@H](c1ccncc1)[C@@H]1CCC[C@@H]1NS(=O)(=O)[C@@]1(NO)CCCN1